**Calculated conformers (gas phase, atoms numbered as in the SMILES, hydrogens last, ±0.4 kJ/mol)**

**NC[C@H]1N[C@@H]1Cl**

{"conformer": "1", "shape": "H7-N1-C2-C3 179°; N1-C2-C3-N4 -39°", "energy_above_the_lowest_kj_per_mol": 0.0}
{"conformer": "2", "shape": "H7-N1-C2-C3 -64°; N1-C2-C3-N4 76°", "energy_above_the_lowest_kj_per_mol": 2.0}
{"conformer": "3", "shape": "H7-N1-C2-C3 153°; N1-C2-C3-N4 -41°", "energy_above_the_lowest_kj_per_mol": 2.5}
{"conformer": "4", "shape": "H7-N1-C2-C3 63°; N1-C2-C3-N4 72°", "energy_above_the_lowest_kj_per_mol": 3.0}
{"conformer": "5", "shape": "H7-N1-C2-C3 56°; N1-C2-C3-N4 -158°", "energy_above_the_lowest_kj_per_mol": 5.8}

**Cc1ccc(N2CC2)cc1**

{"conformer": "1", "shape": "C4-C5-N6-C7 -126°", "energy_above_the_lowest_kj_per_mol": 0.0}
{"conformer": "2", "shape": "C4-C5-N6-C7 -34°", "energy_above_the_lowest_kj_per_mol": 12.6}